# Electron affinities of radicals, computed (gas phase, 298.15 K, ±0.5 kcal/mol)

| radical | anion | electron affinity (kcal/mol) |
| --- | --- | --- |
| [NH]CN1CCC(C(F)(F)F)CC1 | [NH-]CN1CCC(C(F)(F)F)CC1 | 31.4 |